**Computed geometry (gas phase, Å, at the energy minimum)**

24
C11H10N2O
H -2.72 -2.01 2.44
C -1.87 -1.78 1.82
H 1.39 -2.64 1.43
C -0.51 1.79 -0.64
N -0.44 -4.14 3.98
C -0.53 -3.37 3.12
C -0.65 -2.42 2.05
H -0.37 0.13 -1.98
H 2.54 3.75 -1.95
H -1.20 2.31 0.01
C 0.65 2.40 -0.90
C 0.46 -2.14 1.24
C 0.34 -1.22 0.22
H 1.19 -0.99 -0.42
H -2.92 -0.37 0.60
H 0.83 3.38 -0.47
H -2.01 0.53 -1.45
C -0.87 -0.57 -0.03
H 3.40 2.48 -2.75
C -0.97 0.45 -1.14
C -1.97 -0.86 0.78
C 1.74 1.85 -1.75
O 1.83 0.68 -2.08
N 2.67 2.77 -2.12
SMILES: N#Cc1ccc(C/C=C\C(N)=O)cc1

22
C11H9NO
C -2.06 -0.83 0.93
H 0.03 0.29 3.35
C 0.90 1.25 -1.73
C -1.64 -0.33 2.16
C 1.48 0.05 -1.82
H 2.19 -1.43 -0.48
C 0.64 -0.36 1.40
C -2.60 -0.06 3.19
H 1.69 -0.18 1.58
C -0.29 -0.09 2.40
H 0.17 1.49 -0.97
H 2.20 -0.11 -2.62
C 1.23 -1.13 -0.92
H 0.91 -1.97 -1.54
C 0.23 -0.87 0.17
C 1.25 2.30 -2.69
N -3.38 0.15 4.03
C -1.13 -1.10 -0.06
H 2.00 2.02 -3.45
H -1.45 -1.49 -1.01
O 0.76 3.41 -2.69
H -3.11 -1.02 0.76
SMILES: N#Cc1ccc(C/C=C/C=O)cc1

21
C10H9NS
C 0.30 -1.72 -1.53
H 1.44 3.19 1.20
S -1.29 -3.66 -2.71
C -0.26 -2.93 -1.49
H -0.11 -3.58 -0.64
C 1.36 1.19 0.43
C -1.29 1.17 1.27
C 0.83 2.31 1.05
H 1.30 -1.96 0.33
C 1.17 -1.19 -0.43
H 2.16 -0.94 -0.81
C -0.75 0.06 0.65
C -0.49 2.30 1.47
C -1.05 3.46 2.11
H -1.36 -0.82 0.49
H -2.31 1.18 1.60
C 0.58 0.05 0.23
H 0.14 -1.07 -2.38
N -1.49 4.40 2.63
H -1.27 -2.64 -3.57
H 2.39 1.19 0.10
SMILES: N#Cc1ccc(C/C=C/S)cc1

22
C10H8N2O2
O 1.61 2.34 -3.60
C 0.97 -1.10 -1.24
N 0.97 2.49 -2.57
H 0.48 -1.84 -1.87
C -2.05 -0.25 3.56
O 0.50 3.56 -2.18
C 1.18 0.14 -2.05
C 0.82 -0.56 1.21
H -1.72 -1.27 -0.90
C -1.95 -0.79 1.17
H 1.74 0.06 -2.97
H 0.14 1.60 -0.84
H 0.60 -0.08 3.30
C -1.21 -1.01 0.01
H 1.96 -1.52 -1.00
C -1.29 -0.46 2.35
H 1.90 -0.47 1.23
C 0.18 -0.90 0.02
C 0.10 -0.34 2.38
N -2.66 -0.08 4.53
C 0.72 1.34 -1.71
H -3.02 -0.88 1.16
SMILES: N#Cc1ccc(C/C=C/[N+](=O)[O-])cc1

22
C10H8N2O2
H 0.32 -1.83 -3.48
H 2.13 -1.30 0.22
H 1.68 -0.51 -2.05
H 1.33 3.03 1.78
C -0.68 2.33 1.54
H -2.57 1.37 1.19
C -1.27 3.53 2.06
C 1.07 -1.25 -0.07
H 2.34 0.97 0.88
C 1.27 1.06 0.94
C 0.46 0.00 0.51
C 0.70 2.22 1.45
N -1.74 4.50 2.49
H -1.55 -0.69 0.27
C 1.01 -1.21 -1.57
O -0.98 -3.76 -2.87
N -0.71 -2.93 -2.02
O -1.20 -2.89 -0.89
C -0.93 0.13 0.60
C -1.50 1.28 1.11
H 0.57 -2.13 0.32
C 0.25 -1.91 -2.41
SMILES: N#Cc1ccc(C/C=C\[N+](=O)[O-])cc1

32
C16H14N2
C 0.84 2.96 1.56
H -2.89 5.21 2.34
N -1.92 5.21 2.57
C 0.96 0.57 0.98
H 2.00 0.76 0.77
C 0.03 -3.62 -3.25
C -1.90 2.86 1.96
C -1.23 4.07 2.14
C 0.70 -3.84 -0.95
H -1.47 6.08 2.34
C 0.18 1.74 1.38
C 0.27 -4.43 -2.13
C 0.90 -2.47 -0.85
H 1.91 3.01 1.40
H 1.41 -2.60 1.21
H 0.11 -5.49 -2.20
C 0.23 -2.24 -3.17
H 0.80 -0.61 -1.91
H 0.88 -4.47 -0.08
H 0.69 5.04 2.07
H -0.52 -0.93 1.08
C 0.51 -0.69 0.87
H 2.40 -1.48 0.30
C 0.66 -1.68 -1.98
H 0.04 -1.63 -4.04
C -1.20 1.72 1.59
C 0.15 4.11 1.94
N -0.77 -4.70 -5.46
H -2.97 2.81 2.12
H -1.76 0.80 1.45
C 1.38 -1.84 0.43
C -0.41 -4.22 -4.47
SMILES: N#Cc1ccc(C/C=C/c2ccc(N)cc2)cc1